Deprotonation enthalpies of CSCOC(=O)C(O)CO, calculated (gas phase, 298.15 K, from a machine-learned potential, ±0.02 eV)

ion formed: atom, deprotonation enthalpy (eV)
- CSCOC(=O)C([O-])CO: O, 15.332
- CSCOC(=O)C(O)C[O-]: O, 15.499
- CSCOC(=O)[C-](O)CO: C, 15.538